**Conformers, calculated (isolated molecules, atoms numbered as in the SMILES, hydrogens last, ±0.004 eV)**

C[C@H]1N[C@H](CCN)[C@H](COC(=O)O)CO1

conformer	shape	relative energy (eV)
1	N3-C4-C5-C6 55°; C4-C5-C6-N7 176°; C5-C6-N7-H26 62°; C4-C8-C9-O10 170°; C8-C9-O10-C11 -83°; C1 on C2 equatorial; C5 on C4 axial; C9 on C8 equatorial	0.000
2	N3-C4-C5-C6 70°; C4-C5-C6-N7 68°; C5-C6-N7-H26 74°; C4-C8-C9-O10 -58°; C8-C9-O10-C11 -94°; C1 on C2 axial; C5 on C4 equatorial; C9 on C8 axial	0.024
3	N3-C4-C5-C6 56°; C4-C5-C6-N7 -79°; C5-C6-N7-H26 54°; C4-C8-C9-O10 -79°; C8-C9-O10-C11 -179°; C1 on C2 equatorial; C5 on C4 axial; C9 on C8 equatorial	0.035
4	N3-C4-C5-C6 62°; C4-C5-C6-N7 60°; C5-C6-N7-H26 52°; C4-C8-C9-O10 -58°; C8-C9-O10-C11 -95°; C1 on C2 axial; C5 on C4 equatorial; C9 on C8 axial	0.052
5	N3-C4-C5-C6 69°; C4-C5-C6-N7 179°; C5-C6-N7-H26 -176°; C4-C8-C9-O10 177°; C8-C9-O10-C11 177°; C1 on C2 axial; C5 on C4 equatorial; C9 on C8 axial	0.078

C[C@H]1N[C@H](CCO)CCS1

conformer	shape	relative energy (eV)
1	N3-C4-C5-C6 58°; C4-C5-C6-O7 -71°; C5-C6-O7-H21 46°; hydrogen bond O7-H···N3 1.98 Å	0.000
2	N3-C4-C5-C6 -65°; C4-C5-C6-O7 63°; C5-C6-O7-H21 -45°; C1 on C2 axial; C5 on C4 equatorial; hydrogen bond O7-H···N3 2.02 Å	0.066
3	N3-C4-C5-C6 63°; C4-C5-C6-O7 175°; C5-C6-O7-H21 69°; C1 on C2 axial; C5 on C4 equatorial	0.075
4	N3-C4-C5-C6 -64°; C4-C5-C6-O7 66°; C5-C6-O7-H21 -36°; hydrogen bond O7-H···N3 1.96 Å	0.075
5	N3-C4-C5-C6 175°; C4-C5-C6-O7 -60°; C5-C6-O7-H21 71°; C1 on C2 axial; C5 on C4 equatorial	0.107

C[C@H]1N[C@@H](CCO)CCS1

conformer	shape	relative energy (eV)
1	N3-C4-C5-C6 -62°; C4-C5-C6-O7 69°; C5-C6-O7-H21 -47°; C1 on C2 equatorial; C5 on C4 equatorial; hydrogen bond O7-H···N3 2.00 Å	0.000
2	N3-C4-C5-C6 -64°; C4-C5-C6-O7 -66°; C5-C6-O7-H21 173°; C1 on C2 equatorial; C5 on C4 equatorial	0.110
3	N3-C4-C5-C6 65°; C4-C5-C6-O7 -64°; C5-C6-O7-H21 46°; C1 on C2 equatorial; C5 on C4 equatorial; hydrogen bond O7-H···N3 2.03 Å	0.126
4	N3-C4-C5-C6 -59°; C4-C5-C6-O7 -174°; C5-C6-O7-H21 -175°; C1 on C2 equatorial; C5 on C4 equatorial	0.144
5	N3-C4-C5-C6 -169°; C4-C5-C6-O7 178°; C5-C6-O7-H21 -58°; C1 on C2 equatorial; C5 on C4 equatorial	0.184

C[C@H]1N[C@@H](COc2nn[nH]n2)CC[C@H](CO)[C@H]1OC(F)(F)F

conformer	shape	relative energy (eV)
1	N3-C4-C5-O6 -63°; C4-C5-O6-C7 175°; C5-O6-C7-N8 -177°; C13-C14-C15-O16 175°; C14-C15-O16-H39 -178°	0.000
2	N3-C4-C5-O6 -59°; C4-C5-O6-C7 -78°; C5-O6-C7-N8 174°; C13-C14-C15-O16 174°; C14-C15-O16-H39 -178°	0.009
3	N3-C4-C5-O6 -176°; C4-C5-O6-C7 -104°; C5-O6-C7-N8 0°; C13-C14-C15-O16 163°; C14-C15-O16-H39 67°; hydrogen bond O16-H···O18 2.09 Å	0.044
4	N3-C4-C5-O6 83°; C4-C5-O6-C7 -89°; C5-O6-C7-N8 -10°; C13-C14-C15-O16 56°; C14-C15-O16-H39 62°; hydrogen bond N3-H···N8 2.19 Å	0.080
5	N3-C4-C5-O6 -172°; C4-C5-O6-C7 -177°; C5-O6-C7-N8 -179°; C13-C14-C15-O16 -60°; C14-C15-O16-H39 -98°	0.081

C[C@H]1N[C@H](Cl)[C@H](C(F)F)C[C@@](C#N)([C@@H](CO)C(C)(C)C)S1

conformer	shape	relative energy (eV)
1	C4-C6-C7-F8 54°; C10-C11-C14-C15 47°; C11-C14-C15-O16 53°; C14-C15-O16-H35 53°; C11-C14-C17-C18 -89°	0.000
2	C4-C6-C7-F8 56°; C10-C11-C14-C15 81°; C11-C14-C15-O16 -50°; C14-C15-O16-H35 -177°; C11-C14-C17-C18 -166°	0.091
3	C4-C6-C7-F8 55°; C10-C11-C14-C15 -58°; C11-C14-C15-O16 79°; C14-C15-O16-H35 -176°; C11-C14-C17-C18 -44°	0.094
4	C4-C6-C7-F8 64°; C10-C11-C14-C15 63°; C11-C14-C15-O16 -65°; C14-C15-O16-H35 -66°; C11-C14-C17-C18 35°	0.129
5	C4-C6-C7-F8 58°; C10-C11-C14-C15 -176°; C11-C14-C15-O16 -135°; C14-C15-O16-H35 175°; C11-C14-C17-C18 -53°	0.146

C[C@H]1N[C@H](Cl)[C@@H](C(F)F)C[C@](C#N)([C@@H](CO)C(C)(C)C)S1

conformer	shape	relative energy (eV)
1	C4-C6-C7-F8 65°; C10-C11-C14-C15 148°; C11-C14-C15-O16 57°; C14-C15-O16-H35 -82°; C11-C14-C17-C18 154°	0.000
2	C4-C6-C7-F8 65°; C10-C11-C14-C15 179°; C11-C14-C15-O16 84°; C14-C15-O16-H35 -78°; C11-C14-C17-C18 -41°	0.063
3	C4-C6-C7-F8 -64°; C10-C11-C14-C15 -80°; C11-C14-C15-O16 48°; C14-C15-O16-H35 -90°; C11-C14-C17-C18 154°	0.090
4	C4-C6-C7-F8 -64°; C10-C11-C14-C15 -40°; C11-C14-C15-O16 -34°; C14-C15-O16-H35 -45°; C11-C14-C17-C18 -167°	0.196
5	C4-C6-C7-F8 -178°; C10-C11-C14-C15 -173°; C11-C14-C15-O16 -41°; C14-C15-O16-H35 -60°; C11-C14-C17-C18 -41°	0.213